**Calculated bond dissociation enthalpies (gas phase, 298.15 K, ±2 kJ/mol)**

CSCC(N)CC(C)C:

bond: radicals formed, bond dissociation enthalpy (kJ/mol)
C-S: [CH3] + CC(C)CC(N)C[S], 308.9
C-S: C[S] + [CH2]C(N)CC(C)C, 312.1
C-C: [CH2]SC + CC(C)C[CH]N, 318.2
C-N: CSC[CH]CC(C)C + [NH2], 359.3
C-C: CSC[CH]N + [CH2]C(C)C, 338.6
C-C: [CH2]C(N)CSC + C[CH]C, 366.8
C-C: C[CH]CC(N)CSC + [CH3], 367.5
C-H: [CH2]SCC(N)CC(C)C + [H], 396.7
C-H: CS[CH]C(N)CC(C)C + [H], 395.0
C-H: CSC[C](N)CC(C)C + [H], 380.9
N-H: CSCC([NH])CC(C)C + [H], 425.5
C-H: CSCC(N)[CH]C(C)C + [H], 417.8
C-H: CSCC(N)C[C](C)C + [H], 404.9
C-H: [CH2]C(C)CC(N)CSC + [H], 430.2

CSCC(N)CC(F)(F)F:

C-S: [CH3] + NC(C[S])CC(F)(F)F, 305.7
C-S: C[S] + [CH2]C(N)CC(F)(F)F, 308.7
C-C: [CH2]SC + N[CH]CC(F)(F)F, 311.4
C-N: CSC[CH]CC(F)(F)F + [NH2], 355.5
C-C: CSC[CH]N + [CH2]C(F)(F)F, 348.4
C-C: [CH2]C(N)CSC + F[C](F)F, 419.7
C-F: CSCC(N)C[C](F)F + [F], 528.3
C-H: [CH2]SCC(N)CC(F)(F)F + [H], 391.7
C-H: CS[CH]C(N)CC(F)(F)F + [H], 391.8
C-H: CSC[C](N)CC(F)(F)F + [H], 369.5
N-H: CSCC([NH])CC(F)(F)F + [H], 424.7
C-H: CSCC(N)[CH]C(F)(F)F + [H], 423.5

CSCC(N)CCN:

C-S: [CH3] + NCCC(N)C[S], 306.1
C-S: C[S] + [CH2]C(N)CCN, 311.5
C-C: [CH2]SC + N[CH]CCN, 320.9
C-N: CSC[CH]CCN + [NH2], 361.0
C-C: CSC[CH]N + [CH2]CN, 342.1
C-C: [CH2]C(N)CSC + [CH2]N, 346.4
C-N: [CH2]CC(N)CSC + [NH2], 358.3
C-H: [CH2]SCC(N)CCN + [H], 391.4
C-H: CS[CH]C(N)CCN + [H], 394.7
C-H: CSC[C](N)CCN + [H], 369.7
N-H: CSCC([NH])CCN + [H], 422.4
C-H: CSCC(N)[CH]CN + [H], 421.5
C-H: CSCC(N)C[CH]N + [H], 384.2
N-H: CSCC(N)CC[NH] + [H], 423.0

CSCC(N)CCO:

C-S: [CH3] + NC(C[S])CCO, 303.3
C-S: C[S] + [CH2]C(N)CCO, 307.0
C-C: [CH2]SC + N[CH]CCO, 321.7
C-N: CSC[CH]CCO + [NH2], 363.6
C-C: CSC[CH]N + [CH2]CO, 347.2
C-C: [CH2]C(N)CSC + [CH2]O, 369.6
C-O: [CH2]CC(N)CSC + [OH], 399.4
C-H: [CH2]SCC(N)CCO + [H], 391.3
C-H: CS[CH]C(N)CCO + [H], 387.1
C-H: CSC[C](N)CCO + [H], 384.1
N-H: CSCC([NH])CCO + [H], 426.1
C-H: CSCC(N)[CH]CO + [H], 420.0
C-H: CSCC(N)C[CH]O + [H], 383.2
O-H: CSCC(N)CC[O] + [H], 445.6

CSCC(N)CCc1ccccc1:

C-S: [CH3] + NC(C[S])CCc1ccccc1, 304.6
C-S: C[S] + [CH2]C(N)CCc1ccccc1, 309.2
C-C: [CH2]SC + N[CH]CCc1ccccc1, 316.9
C-N: CSC[CH]CCc1ccccc1 + [NH2], 351.2
C-C: CSC[CH]N + [CH2]Cc1ccccc1, 340.9
C-C: [CH2]C(N)CSC + [CH2]c1ccccc1, 324.1
C-C: [CH2]CC(N)CSC + [c]1ccccc1, 427.8
C-H: [CH2]SCC(N)CCc1ccccc1 + [H], 391.5
C-H: CS[CH]C(N)CCc1ccccc1 + [H], 387.7
C-H: CSC[C](N)CCc1ccccc1 + [H], 370.4
N-H: CSCC([NH])CCc1ccccc1 + [H], 415.5
C-H: CSCC(N)[CH]Cc1ccccc1 + [H], 413.8
C-H: CSCC(N)C[CH]c1ccccc1 + [H], 364.6
C-H: CSCC(N)CCc1[c]cccc1 + [H], 470.5
C-H: CSCC(N)CCc1c[c]ccc1 + [H], 470.8
C-H: CSCC(N)CCc1cc[c]cc1 + [H], 470.5

CSCC(N)CCl:

C-S: [CH3] + NC(C[S])CCl, 307.9
C-S: C[S] + [CH2]C(N)CCl, 308.6
C-C: [CH2]SC + N[CH]CCl, 307.5
C-N: CSC[CH]CCl + [NH2], 359.1
C-C: CSC[CH]N + [CH2]Cl, 338.3
C-Cl: [CH2]C(N)CSC + [Cl], 358.0
C-H: [CH2]SCC(N)CCl + [H], 392.2
C-H: CS[CH]C(N)CCl + [H], 394.7
C-H: CSC[C](N)CCl + [H], 362.0
N-H: CSCC([NH])CCl + [H], 428.2
C-H: CSCC(N)[CH]Cl + [H], 410.2